**Bond dissociation enthalpy by substituent, computed (gas phase, 298.15 K, from a machine-learned potential, ±0.5 kcal/mol)**

substituent: molecule; product; bond dissociation enthalpy (kcal/mol)
methylthio: CSc1ccc(S(C)(=O)=O)[nH]1; CSc1c[c]c(S(C)(=O)=O)[nH]1 + [H]; 120.2
dimethylamino: CN(C)c1ccc(S(C)(=O)=O)[nH]1; CN(C)c1c[c]c(S(C)(=O)=O)[nH]1 + [H]; 120.3
cyclopropyl: CS(=O)(=O)c1ccc(C2CC2)[nH]1; CS(=O)(=O)c1[c]cc(C2CC2)[nH]1 + [H]; 120.3
amino: CS(=O)(=O)c1ccc(N)[nH]1; CS(=O)(=O)c1[c]cc(N)[nH]1 + [H]; 120.3
benzyl: CS(=O)(=O)c1ccc(Cc2ccccc2)[nH]1; CS(=O)(=O)c1[c]cc(Cc2ccccc2)[nH]1 + [H]; 120.3
isopropyl: CC(C)c1ccc(S(C)(=O)=O)[nH]1; CC(C)c1c[c]c(S(C)(=O)=O)[nH]1 + [H]; 120.4
tert-butyl: CC(C)(C)c1ccc(S(C)(=O)=O)[nH]1; CC(C)(C)c1c[c]c(S(C)(=O)=O)[nH]1 + [H]; 120.4
ethyl: CCc1ccc(S(C)(=O)=O)[nH]1; CCc1c[c]c(S(C)(=O)=O)[nH]1 + [H]; 120.4
aminomethyl: CS(=O)(=O)c1ccc(CN)[nH]1; CS(=O)(=O)c1[c]cc(CN)[nH]1 + [H]; 120.4
methoxy: COc1ccc(S(C)(=O)=O)[nH]1; COc1c[c]c(S(C)(=O)=O)[nH]1 + [H]; 120.4
mercapto: CS(=O)(=O)c1ccc(S)[nH]1; CS(=O)(=O)c1[c]cc(S)[nH]1 + [H]; 120.4
methyl: Cc1ccc(S(C)(=O)=O)[nH]1; Cc1c[c]c(S(C)(=O)=O)[nH]1 + [H]; 120.5
hydroxy: CS(=O)(=O)c1ccc(O)[nH]1; CS(=O)(=O)c1[c]cc(O)[nH]1 + [H]; 120.5
phenyl: CS(=O)(=O)c1ccc(-c2ccccc2)[nH]1; CS(=O)(=O)c1[c]cc(-c2ccccc2)[nH]1 + [H]; 120.5
hydroxymethyl: CS(=O)(=O)c1ccc(CO)[nH]1; CS(=O)(=O)c1[c]cc(CO)[nH]1 + [H]; 120.6
bromo: CS(=O)(=O)c1ccc(Br)[nH]1; CS(=O)(=O)c1[c]cc(Br)[nH]1 + [H]; 120.6
H: CS(=O)(=O)c1ccc[nH]1; CS(=O)(=O)c1[c]cc[nH]1 + [H]; 120.6
acetyl: CC(=O)c1ccc(S(C)(=O)=O)[nH]1; CC(=O)c1c[c]c(S(C)(=O)=O)[nH]1 + [H]; 120.7
chloro: CS(=O)(=O)c1ccc(Cl)[nH]1; CS(=O)(=O)c1[c]cc(Cl)[nH]1 + [H]; 120.7
vinyl: C=Cc1ccc(S(C)(=O)=O)[nH]1; C=Cc1c[c]c(S(C)(=O)=O)[nH]1 + [H]; 120.7
fluoro: CS(=O)(=O)c1ccc(F)[nH]1; CS(=O)(=O)c1[c]cc(F)[nH]1 + [H]; 120.7
carbamoyl: CS(=O)(=O)c1ccc(C(N)=O)[nH]1; CS(=O)(=O)c1[c]cc(C(N)=O)[nH]1 + [H]; 120.7
methoxycarbonyl: COC(=O)c1ccc(S(C)(=O)=O)[nH]1; COC(=O)c1c[c]c(S(C)(=O)=O)[nH]1 + [H]; 120.8
ethynyl: C#Cc1ccc(S(C)(=O)=O)[nH]1; C#Cc1c[c]c(S(C)(=O)=O)[nH]1 + [H]; 120.8
acetoxy: CC(=O)Oc1ccc(S(C)(=O)=O)[nH]1; CC(=O)Oc1c[c]c(S(C)(=O)=O)[nH]1 + [H]; 120.8
formyl: CS(=O)(=O)c1ccc(C=O)[nH]1; CS(=O)(=O)c1[c]cc(C=O)[nH]1 + [H]; 120.9
methylsulfonyl: CS(=O)(=O)c1ccc(S(C)(=O)=O)[nH]1; CS(=O)(=O)c1[c]cc(S(C)(=O)=O)[nH]1 + [H]; 120.9
carboxy: CS(=O)(=O)c1ccc(C(=O)O)[nH]1; CS(=O)(=O)c1[c]cc(C(=O)O)[nH]1 + [H]; 120.9
acetamido: CC(=O)Nc1ccc(S(C)(=O)=O)[nH]1; CC(=O)Nc1c[c]c(S(C)(=O)=O)[nH]1 + [H]; 120.9
nitro: CS(=O)(=O)c1ccc([N+](=O)[O-])[nH]1; CS(=O)(=O)c1[c]cc([N+](=O)[O-])[nH]1 + [H]; 121.2
trifluoromethyl: CS(=O)(=O)c1ccc(C(F)(F)F)[nH]1; CS(=O)(=O)c1[c]cc(C(F)(F)F)[nH]1 + [H]; 121.2
cyano: CS(=O)(=O)c1ccc(C#N)[nH]1; CS(=O)(=O)c1[c]cc(C#N)[nH]1 + [H]; 121.3

tert-butyl: CC(C)(C)CC(O)CF; CC(C)(C)C[CH]CF + [OH]; 95.2
hydroxymethyl: OCCC(O)CF; OCC[CH]CF + [OH]; 96.5
4-fluorophenyl: OC(CF)Cc1ccc(F)cc1; [OH] + FC[CH]Cc1ccc(F)cc1; 96.7
H: CC(O)CF; C[CH]CF + [OH]; 96.8
ethyl: CCCC(O)CF; CCC[CH]CF + [OH]; 96.9
4-methoxyphenyl: COc1ccc(CC(O)CF)cc1; COc1ccc(C[CH]CF)cc1 + [OH]; 96.9
methyl: CCC(O)CF; CC[CH]CF + [OH]; 96.9
phenyl: OC(CF)Cc1ccccc1; [OH] + FC[CH]Cc1ccccc1; 96.9
vinyl: C=CCC(O)CF; C=CC[CH]CF + [OH]; 97.2
formyl: O=CCC(O)CF; O=CC[CH]CF + [OH]; 97.3
benzyl: OC(CF)CCc1ccccc1; [OH] + FC[CH]CCc1ccccc1; 97.4
propargyl: C#CCCC(O)CF; C#CCC[CH]CF + [OH]; 97.4
acetyl: CC(=O)CC(O)CF; CC(=O)C[CH]CF + [OH]; 97.5
carboxymethyl: O=C(O)CCC(O)CF; O=C(O)CC[CH]CF + [OH]; 97.8
amino: NCC(O)CF; NC[CH]CF + [OH]; 98.0
hydroxy: OCC(O)CF; OC[CH]CF + [OH]; 98.2

benzyl: COCC(C)CCc1ccccc1; CO[CH]C(C)CCc1ccccc1 + [H]; 94.9
ethyl: CCCC(C)COC; CCCC(C)[CH]OC + [H]; 95.1
dimethylamino: COCC(C)CN(C)C; CO[CH]C(C)CN(C)C + [H]; 95.1
methylsulfonyl: COCC(C)CS(C)(=O)=O; CO[CH]C(C)CS(C)(=O)=O + [H]; 95.2
amino: COCC(C)CN; CO[CH]C(C)CN + [H]; 95.2
methyl: CCC(C)COC; CCC(C)[CH]OC + [H]; 95.2
nitro: COCC(C)C[N+](=O)[O-]; CO[CH]C(C)C[N+](=O)[O-] + [H]; 95.2
isopropyl: COCC(C)CC(C)C; CO[CH]C(C)CC(C)C + [H]; 95.3
methylthio: COCC(C)CSC; CO[CH]C(C)CSC + [H]; 95.3
vinyl: C=CCC(C)COC; C=CCC(C)[CH]OC + [H]; 95.3
tert-butyl: COCC(C)CC(C)(C)C; CO[CH]C(C)CC(C)(C)C + [H]; 95.3
formyl: COCC(C)CC=O; CO[CH]C(C)CC=O + [H]; 95.3
trifluoromethyl: COCC(C)CC(F)(F)F; CO[CH]C(C)CC(F)(F)F + [H]; 95.3
fluoro: COCC(C)CF; CO[CH]C(C)CF + [H]; 95.4
H: COCC(C)C; CO[CH]C(C)C + [H]; 95.4
mercapto: COCC(C)CS; CO[CH]C(C)CS + [H]; 95.4
bromo: COCC(C)CBr; CO[CH]C(C)CBr + [H]; 95.5
ethynyl: C#CCC(C)COC; C#CCC(C)[CH]OC + [H]; 95.5
methoxy: COCC(C)COC; CO[CH]C(C)COC + [H]; 95.6
chloro: COCC(C)CCl; CO[CH]C(C)CCl + [H]; 95.6
aminomethyl: COCC(C)CCN; CO[CH]C(C)CCN + [H]; 95.6
cyclopropyl: COCC(C)CC1CC1; CO[CH]C(C)CC1CC1 + [H]; 95.6
phenyl: COCC(C)Cc1ccccc1; CO[CH]C(C)Cc1ccccc1 + [H]; 95.7
cyano: COCC(C)CC#N; CO[CH]C(C)CC#N + [H]; 95.7
acetoxy: COCC(C)COC(C)=O; CO[CH]C(C)COC(C)=O + [H]; 95.7
acetyl: COCC(C)CC(C)=O; CO[CH]C(C)CC(C)=O + [H]; 95.7
methoxycarbonyl: COCC(C)CC(=O)OC; CO[CH]C(C)CC(=O)OC + [H]; 95.8
carboxy: COCC(C)CC(=O)O; CO[CH]C(C)CC(=O)O + [H]; 95.8
hydroxymethyl: COCC(C)CCO; CO[CH]C(C)CCO + [H]; 95.8
acetamido: COCC(C)CNC(C)=O; CO[CH]C(C)CNC(C)=O + [H]; 96.0
carbamoyl: COCC(C)CC(N)=O; CO[CH]C(C)CC(N)=O + [H]; 96.2
hydroxy: COCC(C)CO; CO[CH]C(C)CO + [H]; 96.6